Computed conformers of CC(C)(C)/C(=N\O)c1nnn(/C=C\Br)n1 (isolated molecules, atoms numbered as in the SMILES, hydrogens last, ±0.4 kJ/mol):

conformer,shape,ΔE (kJ/mol)
1,C1-C2-C5-N6 179°; C5-N6-O7-H25 180°; C2-C5-C8-N9 -67°; N10-N11-C12-C13 -179°,0.00
2,C1-C2-C5-N6 -178°; C5-N6-O7-H25 180°; C2-C5-C8-N9 -114°; N10-N11-C12-C13 172°,0.78
3,C1-C2-C5-N6 -59°; C5-N6-O7-H25 -179°; C2-C5-C8-N9 65°; N10-N11-C12-C13 -9°,2.36